# Geometry, calculated (isolated molecules, Å, at the energy minimum)

## CN[C@H]1N[C@]2(B(O)O)N[C@H](CCl)O[C@@H]2[C@@H]1F, C7H14BClFN3O3

30
CN[C@H]1N[C@]2(B(O)O)N[C@H](CCl)O[C@@H]2[C@@H]1F
H -1.7682 -2.1231 0.6082
H 1.2788 -2.0164 0.8383
C 0.2472 2.2253 0.8893
C 0.3408 -1.9300 -3.0929
H -2.5184 -0.6353 3.5471
H -1.6886 1.7304 1.3160
H 0.8110 -1.0914 -3.6053
N -0.6440 -0.7189 -0.4747
H 0.5521 -2.8831 -1.3076
C 0.4743 3.2950 -0.1536
Cl -0.7435 4.5788 0.0377
H 0.2409 2.6802 1.8879
H -0.7421 -1.7614 -3.0752
H 0.5371 -2.8276 -3.6743
N -0.9738 1.4517 0.6585
O 1.3049 1.3060 0.7661
N 0.9386 -2.0705 -1.7725
H -1.1973 -0.2075 -1.1502
O -2.0849 -1.9435 1.5084
C 0.8372 0.0502 1.2305
H 1.4540 3.7468 -0.0329
C 0.7447 -0.9223 -0.9371
C 1.4726 -1.0363 0.3927
B -1.6180 -0.7173 1.8292
C -0.6490 0.0343 0.8119
H 1.1377 -0.0522 -1.4707
O -1.9376 -0.1027 2.9992
F 2.8277 -0.8836 0.2682
H 1.0015 -0.0488 2.3055
H 0.3642 2.8731 -1.1476

Rotational constants (GHz): 0.553, 0.333, 0.271

## CN[C@H]1N[C@]2(/C=N/O)NCC[C@@H](C)[C@H]2CC[C@@H]1P(C)C, C14H29N4OP

49
CN[C@H]1N[C@]2(/C=N/O)NCC[C@@H](C)[C@H]2CC[C@@H]1P(C)C
H 2.1585 -4.5623 0.4879
H -0.4869 -2.4370 2.7008
H 1.5855 0.8199 -2.1364
H 0.6483 -1.1012 -1.8319
H 2.8720 1.2718 -0.0260
N 2.4148 0.3978 -0.2546
C 0.0230 0.8852 1.6115
H -0.3026 1.0327 -3.6009
H 0.0709 4.5512 -1.9814
H 1.1669 2.6610 1.3049
H -0.2645 -0.9132 3.5533
H -1.0945 2.5453 -4.0461
C -0.8841 4.1701 -1.6130
C -2.0869 -2.7079 0.3728
H -2.8148 -3.3019 -0.1791
H -0.5264 2.8469 0.9425
H -3.3589 -2.3206 2.0639
H 3.6845 -0.1414 -1.8916
N 0.2875 -0.3934 -1.2039
C -0.2774 -1.0905 -0.0376
H -1.4560 -3.4071 0.9353
C 0.3204 2.1638 0.8252
C -2.7967 -1.7563 1.3167
N -1.3321 -1.9295 -0.6051
C -1.0059 -1.5604 3.0854
H 1.4827 -1.4832 1.3586
H 2.9311 -1.4830 -1.0130
N 1.0210 -3.1065 0.2039
H -1.6865 -1.9020 3.8660
C 1.2515 0.6868 -1.0977
H -0.9031 -2.5677 -1.2654
C 0.8237 -1.9194 0.6166
C -1.7978 -0.8269 2.0023
H 4.2511 -0.5994 -0.2707
H 0.6043 2.5672 -3.5451
H -3.5060 -1.1611 0.7385
H -1.6853 4.5676 -2.2357
H 1.3111 2.7954 -0.9754
O 2.1430 -3.6718 0.8452
H -0.4197 1.1912 2.5632
H -2.3633 -0.0348 2.5031
H 0.9640 0.3971 1.8566
H -1.0424 4.5359 -0.5989
C -0.9396 -0.1025 0.9432
P -0.9565 2.3276 -1.6486
H -1.6384 0.4566 0.3146
C 0.6056 2.0082 -0.6814
C -0.3656 2.0946 -3.3725
C 3.3702 -0.4928 -0.8999

Rotational constants (GHz): 0.441, 0.254, 0.211

## CN[C@H]1N[C@]2(/C=N/O)NCC[C@@H](C)[C@@H]2CC[C@H]1P(C)C, C14H29N4OP

49
CN[C@H]1N[C@]2(/C=N/O)NCC[C@@H](C)[C@@H]2CC[C@H]1P(C)C
H 0.3661 -4.0189 3.9215
C -2.4854 3.0084 -0.7122
H 0.4640 -0.1699 3.0858
H 2.1076 -1.1722 1.8342
C 0.3541 2.6927 -2.0065
C 0.0074 3.4346 -0.7294
H -2.7175 4.0739 -0.6946
C 1.3086 -1.0077 -0.1229
C -1.1555 2.7584 -0.0024
H -0.8474 -0.6487 2.0362
H 0.8875 3.4528 -0.0844
H -1.6860 -2.5141 1.8670
C 0.1559 1.1202 1.3975
H 3.5969 -2.4080 0.5683
H -0.1537 1.8330 2.1650
C 3.4406 -2.1162 -0.4765
H 1.1561 1.4255 1.0849
C -0.8430 1.2664 0.2408
H 1.6078 -2.9287 -0.6933
H -1.2144 -3.0877 0.2613
N 0.6705 1.3011 -1.6887
H -2.4763 2.6944 -1.7543
H -3.2989 2.4810 -0.2127
H 1.5952 -2.7579 3.9732
O -2.7030 0.1398 -3.8539
H -1.2440 3.2135 0.9879
H 0.1141 -1.2809 -1.6967
N 2.0392 -2.0253 -0.8631
C -1.6212 0.3442 -1.9457
H -1.3789 -4.2365 1.5990
N -1.4943 0.4420 -3.2054
H 1.8939 -0.0911 -0.2256
H -0.2522 4.4697 -0.9604
C 1.1157 -1.2884 1.3792
H -2.4772 0.2565 -4.7794
H 1.2377 3.1341 -2.4674
P 0.7244 -3.0761 1.7242
H 3.9368 -2.8490 -1.1092
C 0.6233 -3.0244 3.5583
H -2.5662 0.0453 -1.4979
H 3.9160 -1.1496 -0.6402
N 0.0122 -0.8336 -0.7909
H -0.4661 2.7760 -2.7289
H -1.7681 0.7773 0.5657
C 0.1772 -0.2716 2.0382
C -0.4073 0.5483 -1.0552
H 0.9353 0.8131 -2.5364
C -1.0627 -3.2286 1.3293
H -0.1248 -2.3171 3.9170

Rotational constants (GHz): 0.474, 0.205, 0.194

## CN[C@H]1N[C@@H]2CSCC[C@H]2C[C@H]1Oc1ccncc1F, C14H20FN3OS

40
CN[C@H]1N[C@@H]2CSCC[C@H]2C[C@H]1Oc1ccncc1F
H -0.4457 -3.3458 0.2576
H -0.0299 0.8395 1.4647
C -2.5146 -3.3941 -0.3038
C 2.5524 1.0138 1.2391
N 4.6671 0.6419 3.0679
C -1.1261 -2.7789 -0.3840
H 0.7415 -0.8505 -0.9539
H -0.9526 3.3931 -2.3013
H -2.8893 -3.3659 0.7215
H -1.5104 -1.2475 1.0665
H -4.0878 -0.2459 -1.3708
C -0.7929 2.3883 -2.7157
C 3.4470 0.1599 3.2902
H 0.9095 1.7854 -1.7804
C 3.8345 1.5173 1.0126
C 0.3220 0.7015 0.4405
C 0.3152 -0.7653 0.0472
C 4.8446 1.3177 1.9269
H -0.7529 -2.8608 -1.4076
N -0.0623 1.5057 -1.8216
H -2.5025 -4.4340 -0.6269
H -3.8091 -0.8214 0.2756
C -2.0046 -0.4473 -0.8344
N -1.9162 0.9306 -0.3515
C -0.5936 1.5136 -0.4658
H 0.9414 -1.3454 0.7274
O 1.6281 1.2749 0.2994
C 2.3664 0.3106 2.4247
H 3.3115 -0.3854 4.2149
H -2.5961 1.5153 -0.8192
H -0.6655 2.5366 -0.0695
H -1.7679 1.9605 -2.9505
H 1.4111 -0.1184 2.6837
S -3.6977 -2.5613 -1.3850
F 4.0722 2.2041 -0.1110
H 5.8282 1.7203 1.7245
C -1.1088 -1.3163 0.0469
C -3.4565 -0.8889 -0.7552
H -0.2472 2.4843 -3.6509
H -1.6623 -0.5417 -1.8726

Rotational constants (GHz): 0.604, 0.158, 0.134

## CN[C@H]1N[C@H]2NC[C@H](S)C[C@@]2(C(=O)OC)[C@H]1Cc1ccncc1, C16H24N4O2S

47
CN[C@H]1N[C@H]2NC[C@H](S)C[C@@]2(C(=O)OC)[C@H]1Cc1ccncc1
H 0.1036 1.6256 0.3148
S -4.1048 -1.7350 0.6495
N -2.9413 -0.0769 -1.7662
C 0.1789 0.5568 0.0924
H -0.6000 -0.5935 -2.5450
C 2.6432 1.9313 1.3049
H -2.5961 -3.1507 -0.4576
H -3.6204 0.4901 3.2858
C -2.9022 -1.5284 -1.8234
H -2.3760 1.7216 3.5750
C 1.1023 -0.0787 1.1290
C 2.4696 0.5539 1.1765
O -1.7991 0.1208 2.3788
H 5.7754 -0.1908 1.0963
H 2.6051 0.3082 -3.1838
C 0.6473 0.4615 -1.3886
C -1.3419 -1.5089 0.1195
C -2.0551 0.6874 1.1885
H 2.2550 -0.6897 -0.9919
H -3.2381 0.3277 -2.6422
H 3.5643 -1.2949 1.0157
N -0.5728 0.3614 -2.2028
H 1.7940 2.5972 1.3780
C -2.5611 0.6563 3.4659
H -1.9277 1.6160 -1.2136
C 4.8711 0.4016 1.1535
C -2.6620 -2.0634 -0.4184
H -0.5348 -1.9022 -0.5058
C 3.6267 -0.2175 1.1043
H 0.6324 0.0169 2.1097
H 1.2087 -1.1463 0.9350
C -1.2746 0.0243 0.0692
O -2.7694 1.6500 1.0594
H 4.0735 3.5245 1.4441
H -4.3310 -0.5067 0.1607
H -2.1122 -1.9267 -2.4783
H 1.1746 1.3878 -1.6544
H 2.7648 -1.4612 -3.1230
N 5.0401 1.7194 1.2689
H -1.1721 -1.8545 1.1373
H -2.2339 0.1141 4.3456
H 1.2909 -0.7256 -3.7460
N 1.4909 -0.6936 -1.6554
H -3.8576 -1.8825 -2.2054
C 2.0730 -0.6319 -2.9959
C 3.9279 2.4565 1.3455
C -1.7290 0.5488 -1.3059

Rotational constants (GHz): 0.417, 0.164, 0.136

## CN[C@H]1N[C@@H]2NC[C@H](S)C[C@@]2(C(=O)OC)[C@H]1Cc1ccncc1, C16H24N4O2S

47
CN[C@H]1N[C@@H]2NC[C@H](S)C[C@@]2(C(=O)OC)[C@H]1Cc1ccncc1
C 3.2554 1.3444 0.3855
N -3.1805 -3.8102 -2.6138
H -1.2371 -2.2874 0.8491
H 3.3515 2.7581 -1.5549
H -2.8988 -1.4813 2.5056
C -3.0247 -2.5264 -2.9529
H 2.4137 0.5675 -1.4637
H 3.5642 2.2223 2.3442
H -0.9929 0.3993 -1.1359
C -1.8551 -1.7677 2.6896
H -2.2642 -0.0968 0.7081
C -1.2043 -3.5914 -1.2634
H 4.2378 0.8815 0.2935
O 0.0863 3.1555 0.1433
H -0.4983 -4.0708 -0.5968
C 0.4635 2.1779 -0.6815
H 2.4230 -0.5594 -0.1079
C -1.1981 -0.2659 0.9032
N -0.6994 0.8192 1.7445
N -0.9962 -1.5751 1.5261
H -1.4876 -1.1877 3.5349
C -2.2698 -4.3188 -1.7832
H -1.9334 -0.6899 -2.8147
N 1.5324 1.7556 2.2111
C 2.9277 1.4624 1.8910
O 0.4953 2.3039 -1.8837
S 3.4143 3.0504 -0.2509
C 0.7272 0.7934 1.5053
H -1.8289 -2.8145 2.9831
H 0.7398 -1.1602 -1.9067
C -1.9963 -1.7188 -2.4867
H -0.5131 5.0719 0.2839
C -1.0529 -2.2509 -1.6086
H 0.6725 -2.0239 -0.3771
H -3.7635 -2.1244 -3.6341
C 2.2418 0.4805 -0.3904
C 0.0861 -1.4226 -1.0717
C -0.1930 4.4015 -0.5051
C 0.8023 0.8456 -0.0184
H 3.1791 0.5077 2.3594
H -0.9206 0.6779 2.7215
H 0.7068 4.7739 -0.9889
C -0.3655 -0.1191 -0.4127
H -0.9764 4.2739 -1.2468
H -2.3968 -5.3608 -1.5184
H 1.1412 -0.1888 1.7830
H 1.2856 2.6886 1.9030

Rotational constants (GHz): 0.441, 0.149, 0.138